Calculated dissociation curves (gas phase, molecules kept rigid in the shapes that they have in contact, zero with the same shapes far apart, ±0.1 kcal/mol):

methylammonium, C[NH3+] and [SiH4], H···Si

distance (Å): interaction energy (kcal/mol)
2.38: -3.5
2.58: -5.7
2.78: -6.2
2.98: -5.9
3.18: -5.3
3.48: -4.2
3.78: -3.3
4.28: -2.2
4.78: -1.6
5.78: -0.8
6.78: -0.5
8.78: -0.2

hydrogen peroxide, OO and acrolein, C=CC=O, H···O

1.45: -2.5
1.65: -7.3
1.85: -8.3
2.05: -7.8
2.25: -6.7
2.55: -5.1
2.85: -3.8
3.35: -2.3
3.85: -1.4
4.85: -0.7
5.85: -0.3
7.85: -0.1

O=CC[C@@H](O)[SiH3] and formaldehyde, C=O, H···O

1.52: -1.6
1.72: -5.6
1.92: -6.4
2.12: -6.0
2.32: -5.2
2.62: -3.9
2.92: -2.9
3.42: -1.8
3.92: -1.2
4.92: -0.6
5.92: -0.3
7.92: -0.1

chloromethane, CCl and fluoroform, FC(F)F, Cl···C

3.08: -1.2
3.28: -2.6
3.48: -3.0
3.68: -2.8
3.88: -2.4
4.18: -1.9
4.48: -1.4
4.98: -0.9
5.48: -0.6
6.48: -0.3
7.48: -0.2
9.48: -0.1

acetylene, C#C and cyclopentane, C1CCCC1, C···C

3.23: -0.7
3.43: -1.4
3.63: -1.5
3.83: -1.4
4.03: -1.2
4.33: -0.9
4.63: -0.7
5.13: -0.4
5.63: -0.2
6.63: -0.1
7.63: 0.0
9.63: 0.0

chloroform, ClC(Cl)Cl and hydroxylamine, NO, Cl···H

2.15: -1.6
2.35: -4.8
2.55: -5.5
2.75: -5.1
2.95: -4.4
3.25: -3.2
3.55: -2.3
4.05: -1.3
4.55: -0.7
5.55: -0.3
6.55: -0.1
8.55: 0.0